**Isomers of C6H10BrNO3 (computed, gas phase, 298.15 K, machine-learned potential, ±0.2 kcal/mol)**

| isomer | enthalpy above the lowest of these (kcal/mol) |
| --- | --- |
| CO[C@@H]1[C@H](C(=O)O)[C@]1(Br)CN | 0.0 |
| CO[C@@H]1[C@@H](C(=O)O)[C@@]1(Br)CN | 0.7 |
| CO[C@@H]1[C@@H](C(=O)O)[C@]1(Br)CN | 1.3 |
| CO[C@@H]1[C@H](C(=O)O)[C@@]1(Br)CN | 3.6 |